Computed conformers (gas phase, atoms numbered as in the SMILES, hydrogens last, from a machine-learned potential, ±0.004 eV):

Cc1ccc(C(=O)CC(=O)Br)cc1:

conformer: shape | energy above the lowest (eV)
1: C4-C5-C6-O7 169°; C5-C6-C8-C9 -60°; C6-C8-C9-O10 124° | 0.000
2: C4-C5-C6-O7 10°; C5-C6-C8-C9 59°; C6-C8-C9-O10 -126° | 0.001
3: C4-C5-C6-O7 -179°; C5-C6-C8-C9 74°; C6-C8-C9-O10 4° | 0.011
4: C4-C5-C6-O7 -2°; C5-C6-C8-C9 -173°; C6-C8-C9-O10 -100° | 0.017

Cc1ccc(C(=O)CC(=O)C(F)F)cc1:

1: C4-C5-C6-O7 179°; C5-C6-C8-C9 -178°; C6-C8-C9-O10 -117°; C8-C9-C11-F12 22° | 0.000
2: C4-C5-C6-O7 0°; C5-C6-C8-C9 -180°; C6-C8-C9-O10 -115°; C8-C9-C11-F12 20° | 0.000
3: C4-C5-C6-O7 3°; C5-C6-C8-C9 71°; C6-C8-C9-O10 18°; C8-C9-C11-F12 -51° | 0.040
4: C4-C5-C6-O7 175°; C5-C6-C8-C9 -66°; C6-C8-C9-O10 118°; C8-C9-C11-F12 -50° | 0.061

Cc1ccc(C(=O)CC(=O)CO)cc1:

1: C4-C5-C6-O7 163°; C5-C6-C8-C9 97°; C6-C8-C9-O10 -109°; C8-C9-C11-O12 19°; C9-C11-O12-H24 -67°; hydrogen bond O12-H···O7 1.96 Å | 0.000
2: C4-C5-C6-O7 -17°; C5-C6-C8-C9 99°; C6-C8-C9-O10 -106°; C8-C9-C11-O12 15°; C9-C11-O12-H24 -65°; hydrogen bond O12-H···O7 1.95 Å | 0.001
3: C4-C5-C6-O7 9°; C5-C6-C8-C9 -86°; C6-C8-C9-O10 100°; C8-C9-C11-O12 174°; C9-C11-O12-H24 6°; hydrogen bond O12-H···O10 2.05 Å | 0.003
4: C4-C5-C6-O7 -175°; C5-C6-C8-C9 -78°; C6-C8-C9-O10 110°; C8-C9-C11-O12 177°; C9-C11-O12-H24 4°; hydrogen bond O12-H···O10 2.04 Å | 0.010
5: C4-C5-C6-O7 173°; C5-C6-C8-C9 -158°; C6-C8-C9-O10 107°; C8-C9-C11-O12 5°; C9-C11-O12-H24 66°; hydrogen bond O12-H···O7 2.02 Å | 0.034